# Geometry and vibrations, calculated (gas phase, Å, at the energy minimum)

## COc1c(CO)cc(N)c2nncnc12, C9H10N4O2

Frequencies (harmonic, cm-1): 73, 77, 92, 119, 147, 164, 202, 237, 253, 283, 327, 338, 378, 411, 416, 474, 499, 523, 541, 554, 587, 616, 663, 682, 726, 748, 843, 862, 870, 968, 976, 1010, 1032, 1050, 1077, 1092, 1149, 1175, 1180, 1198, 1214, 1232, 1267, 1307, 1370, 1377, 1403, 1434, 1453, 1470, 1495, 1496, 1506, 1517, 1523, 1547, 1619, 1642, 1666, 3010, 3034, 3110, 3123, 3160, 3174, 3204, 3573, 3697, 3793
Zero-point energy: 509 kJ/mol
Entropy at 298.15 K (vibrations below 60 cm^-1 counted as 60): 473.1 J/(mol K)
Rotational constants (GHz): 0.918, 0.544, 0.362

25
C9H10N4O2
H 3.389 0.586 -1.892
C -0.291 -1.060 -0.750
C 2.744 0.396 -1.041
H -3.351 -1.455 1.855
H 1.049 -2.362 -1.785
O -0.141 -1.364 -3.157
H -2.897 -0.063 2.716
H -1.886 -2.290 0.004
H 0.456 -0.609 -3.165
N -2.611 -0.842 2.145
H 2.868 1.180 -0.298
H -0.647 -2.838 -1.882
H 2.985 -0.576 -0.606
N -0.615 2.636 2.475
C 0.135 0.990 0.439
O 1.407 0.390 -1.546
C 0.392 2.901 1.600
H 0.894 3.844 1.768
C -0.910 0.667 1.339
C -1.333 -1.371 0.150
C 0.027 -1.985 -1.898
C -1.654 -0.545 1.206
C 0.447 0.096 -0.610
N 0.801 2.158 0.600
N -1.259 1.513 2.332

## COc1c(CO)cccc1N(N)C(F)F, C9H12F2N2O2

Frequencies (harmonic, cm-1): 51, 60, 76, 92, 105, 147, 159, 166, 188, 242, 270, 305, 316, 338, 348, 372, 407, 489, 518, 546, 559, 569, 587, 646, 660, 768, 784, 807, 843, 899, 914, 969, 987, 991, 1039, 1048, 1071, 1092, 1111, 1152, 1182, 1184, 1204, 1213, 1230, 1264, 1286, 1323, 1325, 1349, 1374, 1379, 1437, 1441, 1468, 1498, 1506, 1513, 1514, 1520, 1640, 1647, 1687, 3006, 3036, 3110, 3115, 3157, 3183, 3189, 3202, 3229, 3466, 3581, 3807
Zero-point energy: 562 kJ/mol
Entropy at 298.15 K (vibrations below 60 cm^-1 counted as 60): 505.8 J/(mol K)
Rotational constants (GHz): 0.907, 0.449, 0.363

27
C9H12F2N2O2
H -0.306 -2.862 1.127
C 1.165 -1.346 -0.356
F -0.612 2.263 2.517
H 3.505 1.023 -0.993
N -0.725 3.067 -0.096
O 0.524 -3.310 0.938
C 1.491 1.431 -0.401
H -1.681 -1.530 -1.685
C -2.062 -0.997 -0.814
H -1.328 0.496 1.905
C -1.341 1.538 1.610
C 2.396 -0.787 -0.683
C 0.257 0.891 -0.048
C 0.099 -0.498 -0.060
F -2.599 2.031 1.691
H 1.605 2.503 -0.433
N -0.856 1.711 0.292
O -1.119 -1.070 0.261
H -0.366 3.612 0.682
H 0.227 -3.120 -1.102
H 1.885 -3.341 -0.548
H 3.228 -1.438 -0.913
H -2.971 -1.472 -0.459
C 0.948 -2.836 -0.327
C 2.551 0.593 -0.724
H -2.261 0.042 -1.073
H -1.653 3.404 -0.309

## COc1c(COCC2CC2)cc(C(C)(C)C)cc1C(=O)O, C17H24O4

Frequencies (harmonic, cm-1): 13, 29, 36, 45, 61, 66, 85, 114, 134, 142, 163, 174, 180, 191, 231, 233, 236, 271, 284, 297, 317, 326, 336, 361, 373, 382, 389, 412, 457, 468, 476, 518, 536, 623, 632, 671, 687, 744, 756, 780, 812, 823, 825, 832, 850, 917, 923, 929, 947, 954, 956, 959, 963, 981, 1020, 1021, 1030, 1052, 1054, 1055, 1067, 1080, 1126, 1136, 1144, 1174, 1195, 1201, 1207, 1218, 1227, 1245, 1247, 1255, 1259, 1269, 1293, 1298, 1327, 1343, 1368, 1401, 1402, 1412, 1431, 1439, 1456, 1467, 1475, 1476, 1488, 1490, 1495, 1503, 1509, 1512, 1513, 1515, 1521, 1522, 1527, 1529, 1634, 1652, 1814, 2971, 2996, 3008, 3029, 3030, 3035, 3037, 3041, 3105, 3107, 3111, 3113, 3114, 3115, 3127, 3147, 3152, 3162, 3171, 3172, 3225, 3233, 3246, 3551
Zero-point energy: 1011 kJ/mol
Entropy at 298.15 K (vibrations below 60 cm^-1 counted as 60): 647.1 J/(mol K)
Rotational constants (GHz): 0.361, 0.189, 0.135

45
C17H24O4
H 2.996 0.633 2.173
H -3.718 -0.898 -0.520
H 4.447 0.080 -5.014
H 1.477 0.652 -4.307
H -1.499 -0.523 -0.828
C 2.415 -1.146 -2.486
O 1.707 -0.564 -1.406
H -2.710 1.359 -1.210
C -3.909 1.424 2.024
H 3.992 -0.771 1.714
C 3.219 -0.090 -3.170
H 1.934 -1.057 3.666
C 0.193 -0.867 0.401
C 3.486 -0.238 -4.642
C -3.146 1.790 -0.309
H 2.940 0.010 0.499
H -3.331 2.275 2.382
H -4.895 1.787 1.734
C 0.958 -1.539 -0.698
H 0.256 -2.030 -1.381
H 3.069 -1.101 -5.140
C 3.050 -0.258 1.547
C -1.281 0.367 2.413
H 1.627 -2.302 -0.289
C 0.742 -0.707 1.676
H -4.140 2.162 -0.561
H -5.125 -0.052 0.122
H -2.529 2.636 -0.006
O 2.017 -1.187 1.927
H -1.811 0.831 3.232
C -1.089 -0.389 0.165
H 3.061 -1.950 -2.113
H 2.848 1.845 -4.193
C -3.245 0.759 0.821
C -4.124 -0.411 0.366
H -4.038 0.724 2.850
H 1.706 -1.592 -3.196
C 2.533 0.814 -4.149
H 4.009 0.345 -2.573
O 1.601 -0.590 4.453
C 0.004 -0.106 2.695
C -1.850 0.245 1.153
C 0.481 0.060 4.111
O -0.119 0.725 4.913
H -4.210 -1.158 1.155

## COc1c(CSc2ccc3nonc3c2)cc(Cl)nc1C(F)F, C14H10ClF2N3O2S

Frequencies (harmonic, cm-1): 14, 18, 43, 54, 66, 89, 111, 120, 138, 144, 159, 167, 207, 218, 233, 243, 298, 321, 326, 342, 359, 380, 384, 442, 447, 472, 524, 562, 572, 585, 601, 614, 624, 647, 707, 726, 743, 768, 769, 800, 814, 821, 880, 888, 900, 915, 916, 920, 955, 982, 1005, 1034, 1038, 1078, 1098, 1139, 1153, 1172, 1180, 1185, 1213, 1242, 1284, 1292, 1302, 1304, 1323, 1372, 1389, 1400, 1444, 1451, 1468, 1469, 1498, 1500, 1510, 1517, 1547, 1578, 1607, 1630, 1669, 3032, 3065, 3119, 3127, 3130, 3167, 3184, 3211, 3216, 3224
Zero-point energy: 596 kJ/mol
Entropy at 298.15 K (vibrations below 60 cm^-1 counted as 60): 618.0 J/(mol K)
Rotational constants (GHz): 0.272, 0.158, 0.133

33
C14H10ClF2N3O2S
H -0.754 -1.827 5.063
C 1.818 1.819 0.063
C 0.552 1.508 -0.420
H -1.249 -0.480 0.208
C -0.857 -1.535 4.029
H -2.270 0.774 -3.240
S -0.720 1.893 2.020
F 0.957 -1.988 -2.845
O -1.510 -4.206 1.820
C -1.309 1.187 -2.950
N 2.855 0.423 -1.583
C 0.466 0.648 -1.518
H 1.942 2.460 0.924
C 1.643 0.119 -2.049
H -0.666 1.280 -3.822
C -1.119 -2.498 3.013
C -0.743 -0.243 3.629
Cl 4.501 1.652 0.017
N -1.493 -3.173 0.923
O -0.747 0.264 -2.012
F 1.034 -0.346 -4.282
C -1.131 -0.743 1.249
H 2.661 -1.144 -3.445
H -1.453 2.166 -2.490
C -1.250 -2.104 1.652
C -0.881 0.160 2.243
C -0.689 2.064 0.225
H -1.582 1.613 -0.201
N -1.281 -3.799 3.102
H -0.538 0.530 4.358
C 1.641 -0.872 -3.182
C 2.921 1.259 -0.564
H -0.748 3.141 0.066

## COc1c(Cl)c(Cl)c(F)c(Cl)c1C(=O)N[C@H](O)CCC(C)C, C14H17Cl3FNO3

Frequencies (harmonic, cm-1): 14, 24, 27, 53, 56, 69, 81, 103, 111, 116, 131, 134, 161, 164, 174, 194, 202, 215, 231, 250, 256, 266, 282, 286, 307, 325, 343, 384, 400, 417, 423, 428, 458, 472, 506, 514, 527, 576, 624, 675, 685, 707, 768, 777, 804, 841, 847, 881, 923, 930, 945, 970, 980, 1017, 1024, 1060, 1086, 1092, 1116, 1156, 1178, 1185, 1197, 1205, 1224, 1235, 1260, 1278, 1294, 1306, 1342, 1354, 1363, 1376, 1398, 1407, 1413, 1423, 1428, 1450, 1465, 1483, 1494, 1497, 1499, 1503, 1506, 1512, 1514, 1519, 1548, 1601, 1618, 1721, 3006, 3017, 3026, 3027, 3029, 3042, 3044, 3077, 3095, 3098, 3103, 3112, 3114, 3126, 3167, 3628, 3777
Zero-point energy: 783 kJ/mol
Entropy at 298.15 K (vibrations below 60 cm^-1 counted as 60): 693.9 J/(mol K)
Rotational constants (GHz): 0.379, 0.094, 0.086

39
C14H17Cl3FNO3
H -1.775 -0.348 -5.279
Cl -2.837 2.809 -0.048
F -2.903 4.803 -2.156
C 1.063 -1.593 2.657
C -2.327 3.671 -2.537
H 0.154 -1.819 3.215
C -1.622 1.428 -2.041
C -1.373 -0.789 -4.367
O -1.565 -0.871 1.580
C -1.840 3.558 -3.834
H 3.487 -0.180 2.271
H -2.177 -1.092 -3.699
N -0.547 0.313 -0.191
H 1.634 -0.263 1.050
H -0.071 1.187 -0.046
C -2.216 2.619 -1.638
C 3.522 -1.050 2.924
H 3.789 -1.918 2.316
O -2.262 -0.721 -1.234
H 4.324 -0.889 3.644
C -1.137 1.296 -3.341
H 1.930 -0.384 4.188
H -2.276 -1.129 0.982
C 2.335 -2.434 4.635
C -1.238 2.364 -4.237
C -1.517 0.242 -1.121
H 2.598 -3.360 4.118
O -0.511 0.145 -3.699
C 2.196 -1.292 3.636
H -0.750 -1.641 -4.616
H 0.549 0.459 2.244
C 0.769 -0.458 1.688
Cl -0.601 2.200 -5.817
H 1.318 -2.495 2.090
H -0.251 -1.677 0.228
Cl -1.987 4.893 -4.891
H 1.404 -2.604 5.174
H 3.118 -2.226 5.364
C -0.410 -0.753 0.790